Conformers, computed (isolated molecules, atoms numbered as in the SMILES, hydrogens last, from a machine-learned potential, ±0.1 kcal/mol)

[SiH3][C@H]1CC[C@H]1S:

{"conformer": "1", "shape": "C4-C5-S6-H16 46°", "relative_energy_kcal_per_mol": 0.00}
{"conformer": "2", "shape": "C4-C5-S6-H16 -68°", "relative_energy_kcal_per_mol": 1.02}
{"conformer": "3", "shape": "C4-C5-S6-H16 46°", "relative_energy_kcal_per_mol": 1.39}
{"conformer": "4", "shape": "C4-C5-S6-H16 -74°", "relative_energy_kcal_per_mol": 2.05}

[SiH3][C@H]1CC[C@@H]1S:

{"conformer": "1", "shape": "C4-C5-S6-H16 -53°", "relative_energy_kcal_per_mol": 0.00}
{"conformer": "2", "shape": "C4-C5-S6-H16 83°", "relative_energy_kcal_per_mol": 0.73}
{"conformer": "3", "shape": "C4-C5-S6-H16 72°", "relative_energy_kcal_per_mol": 1.25}
{"conformer": "4", "shape": "C4-C5-S6-H16 -167°", "relative_energy_kcal_per_mol": 1.28}